Calculated proton affinities of C#Cc1cnc(O)cn1 (gas phase, 298.15 K, from a machine-learned potential, ±2 kJ/mol)

ion formed: atom; proton affinity (kJ/mol)
- C#Cc1cnc(O)c[nH+]1: N; 885.9
- C#Cc1c[nH+]c(O)cn1: N; 859.7
- C#Cc1cnc([OH2+])cn1: O; 697.6